**Heats of reaction (calculated, gas phase, 298.15 K, ±0.4 to 1 kcal/mol)**

reaction	reaction enthalpy (kcal/mol)	Gibbs energy of reaction (kcal/mol)	log10 K
C#CC(=O)C(=O)Oc1ccccc1 + O (water) -> C#CC(O)(O)C(=O)Oc1ccccc1	-8.3	3.3	-2.4
C#CC(=O)C(=O)Oc1ccccc1 + ClCl (chlorine) -> C#CC(=O)C(=O)Oc1ccccc1Cl + Cl (hydrogen chloride)	-27.9	-27.1	19.9
CSC(N)C(=O)OCC(C)=O + C (methane) -> CC=O (acetaldehyde) + CCOC(=O)C(N)SC	5.6	3.6	-2.6
CSC(N)C(=O)OCC(C)=O + [H][H] (hydrogen) -> CSC(N)C(=O)OCC(C)O	-16.5	-6.5	4.7
COC(=O)C=Cc1ccc([N+](=O)[O-])cc1 + ClCl (chlorine) -> COC(=O)C=Cc1ccc([N+](=O)[O-])c(Cl)c1 + Cl (hydrogen chloride)	-21.9	-21.3	15.6
COC(=O)C=Cc1ccc([N+](=O)[O-])cc1 + C (methane) -> C=CC(=O)OC + Cc1ccc([N+](=O)[O-])cc1	6.9	4.0	-2.9
c1ccn(C2CCC2)c1 + [H][H] (hydrogen) -> CCCCn1cccc1	-33.2	-26.2	19.2
c1ccn(C2CCC2)c1 + ClCl (chlorine) -> Clc1cccn1C1CCC1 + Cl (hydrogen chloride)	-27.3	-26.8	19.6
NCCOC(=O)C(N)S + C (methane) -> CCOC(=O)C(N)S + CN (methylamine)	4.5	2.4	-1.8
NCCOC(=O)C(N)S + ClCl (chlorine) -> NCC(Cl)OC(=O)C(N)S + Cl (hydrogen chloride)	-29.8	-29.1	21.3
COC(=O)c1cc(C#N)cc(C(C)=O)c1 + C#N (hydrogen cyanide) -> COC(=O)c1cc(C#N)cc(C(C)(O)C#N)c1	-6.7	4.8	-3.5
COC(=O)c1cc(C#N)cc(C(C)=O)c1 + O[N+](=O)[O-] (nitric acid) -> COC(=O)c1cc(C(C)=O)cc(C#N)c1[N+](=O)[O-] + O (water)	-17.7	-16.3	11.9
NCc1ccc(C=O)c(B(O)O)c1 + C#N (hydrogen cyanide) -> N#CC(O)c1ccc(CN)cc1B(O)O	-6.8	4.4	-3.2
NCc1ccc(C=O)c(B(O)O)c1 + ClCl (chlorine) -> NC(Cl)c1ccc(C=O)c(B(O)O)c1 + Cl (hydrogen chloride)	-30.2	-29.6	21.7
C=C=CC[SiH3] + C=CC=C (1,3-butadiene) -> C=C1CC=CCC1C[SiH3]	-50.8	-35.3	25.9
C=C=CC[SiH3] + C (methane) -> C=C=C (allene) + CC[SiH3]	4.9	4.1	-3.0
O=COCc1ccco1 + OO (hydrogen peroxide) -> O=C(O)OCc1ccco1 + O (water)	-81.3	-80.0	58.7
O=COCc1ccco1 + O[N+](=O)[O-] (nitric acid) -> O=COCc1cc([N+](=O)[O-])co1 + O (water)	-26.6	-25.2	18.5
NCCB(O)O + ClCl (chlorine) -> NCC(Cl)B(O)O + Cl (hydrogen chloride)	-27.5	-26.9	19.7
NCCB(O)O + C (methane) -> CCB(O)O + CN (methylamine)	10.1	7.1	-5.2
CC1CCN([N+](=O)[O-])C(=O)C1 + ClCl (chlorine) -> CC1CC(=O)N([N+](=O)[O-])CC1Cl + Cl (hydrogen chloride)	-28.8	-28.1	20.6
CC1CCN([N+](=O)[O-])C(=O)C1 + ClCl (chlorine) -> CC1CCN([N+](=O)[O-])C(=O)C1Cl + Cl (hydrogen chloride)	-26.0	-25.2	18.5